Bond strengths (computed, gas phase, 298.15 K, ±1.6 kJ/mol)

**CN=CBr**

bond	radicals formed	bond dissociation enthalpy (kJ/mol)
C-H	CN=[C]Br + [H]	409.3
C-H	[CH2]N=CBr + [H]	371.8
C-N	[CH3] + [N]=CBr	327.2
C-Br	[CH]=NC + [Br]	302.1

**CN=CC#N**

bond	radicals formed	bond dissociation enthalpy (kJ/mol)
C-C	[CH]=NC + [C]#N	481.6
C-H	CN=[C]C#N + [H]	401.4
C-H	[CH2]N=CC#N + [H]	354.0
C-N	[CH3] + [N]=CC#N	329.1